Bond dissociation enthalpies, computed (gas phase, 298.15 K, some bonds left out, ±1.9 kJ/mol)

CC(CC(=O)O)N=O

bond	radicals formed	bond dissociation enthalpy (kJ/mol)
O-H	CC(CC([O])=O)N=O + [H]	460
C-O	CC(C[C]=O)N=O + [OH]	460
C-H	CC([CH]C(=O)O)N=O + [H]	400
C-H	C[C](CC(=O)O)N=O + [H]	289
C-C	[CH3] + O=N[CH]CC(=O)O	254
C-C	C[CH]N=O + [CH2]C(=O)O	231
C-N	C[CH]CC(=O)O + [N]=O	166

CC(CCO)N=O

bond	radicals formed	bond dissociation enthalpy (kJ/mol)
O-H	CC(CC[O])N=O + [H]	441
C-H	CC(C[CH]O)N=O + [H]	398
C-O	[CH2]CC(C)N=O + [OH]	395
C-H	C[C](CCO)N=O + [H]	281
C-C	[CH3] + O=N[CH]CCO	251
C-C	C[CH]N=O + [CH2]CO	250
C-N	C[CH]CCO + [N]=O	169